Computed enthalpies of homolysis (gas phase, 298.15 K, some bonds left out, machine-learned potential, ±0.02 eV)

CSCNC[N+](=O)[O-]:

bond: radicals formed, enthalpy of homolysis (eV)
C-N: [CH2]NCSC + O=[N+][O-], 2.527
C-S: C[S] + [CH2]NC[N+](=O)[O-], 2.969
C-S: [CH3] + O=[N+]([O-])CNC[S], 3.248
C-N: [CH2]SC + [NH]C[N+](=O)[O-], 3.427
C-H: CSCN[CH][N+](=O)[O-] + [H], 3.660
C-N: CSC[NH] + [CH2][N+](=O)[O-], 3.798
C-H: CS[CH]NC[N+](=O)[O-] + [H], 3.962
C-H: [CH2]SCNC[N+](=O)[O-] + [H], 4.112
N-H: CSC[N]C[N+](=O)[O-] + [H], 4.385

COCCOP(=O)(O)OP(=O)(O)O:

C-O: [CH3] + [O]CCOP(=O)(O)OP(=O)(O)O, 3.546
C-O: C[O] + [CH2]COP(=O)(O)OP(=O)(O)O, 3.803
C-C: [CH2]OC + [CH2]OP(=O)(O)OP(=O)(O)O, 3.936
C-H: COC[CH]OP(=O)(O)OP(=O)(O)O + [H], 4.111
C-H: CO[CH]COP(=O)(O)OP(=O)(O)O + [H], 4.135
C-H: [CH2]OCCOP(=O)(O)OP(=O)(O)O + [H], 4.226
C-O: [CH2]COC + [O]P(=O)(O)OP(=O)(O)O, 4.263
O-H: COCCOP([O])(=O)OP(=O)(O)O + [H], 5.056
O-H: COCCOP(=O)(O)OP([O])(=O)O + [H], 5.075
O-P: COCC[O] + O=[P](O)OP(=O)(O)O, 5.091
O-P: COCCOP([O])(=O)O + O=[P](O)O, 5.266
O-P: COCCO[P](=O)O + [O]P(=O)(O)O, 5.280
O-P: COCCO[P](=O)OP(=O)(O)O + [OH], 5.391
O-P: COCCOP(=O)(O)O[P](=O)O + [OH], 5.477

NC(=O)c1ccc(S)o1:

S-H: NC(=O)c1ccc([S])o1 + [H], 3.091
C-S: NC(=O)c1cc[c]o1 + [SH], 4.038
C-C: N[C]=O + Sc1cc[c]o1, 4.684
C-H: NC(=O)c1c[c]c(S)o1 + [H], 5.162
C-H: NC(=O)c1[c]cc(S)o1 + [H], 5.192

FN1CCOC(C2CC2)C1:

F-N: [F] + C1COC(C2CC2)C[N]1, 3.042
C-H: FN1CCO[C](C2CC2)C1 + [H], 4.101
C-H: FN1C[CH]OC(C2CC2)C1 + [H], 4.206
C-C: FN1C[CH]OCC1 + [CH]1CC1, 4.218
C-H: FN1CCOC([C]2CC2)C1 + [H], 4.638
C-H: FN1CCOC(C2[CH]C2)C1 + [H], 4.727

CC1CCC(F)C1=O:

C-C: [CH3] + O=C1[CH]CCC1F, 3.501
C-H: C[C]1CCC(F)C1=O + [H], 3.712
C-H: CC1CC[C](F)C1=O + [H], 3.802
C-H: CC1[CH]CC(F)C1=O + [H], 4.286
C-H: CC1C[CH]C(F)C1=O + [H], 4.294
C-F: CC1CC[CH]C1=O + [F], 4.380
C-H: [CH2]C1CCC(F)C1=O + [H], 4.416

CS(=O)(=O)C1CC1OC(F)(F)F:

C-S: [CH3] + O=[S](=O)C1CC1OC(F)(F)F, 3.227
C-S: C[S](=O)=O + FC(F)(F)OC1[CH]C1, 3.518
C-O: CS(=O)(=O)C1CC1[O] + F[C](F)F, 4.067
C-H: [CH2]S(=O)(=O)C1CC1OC(F)(F)F + [H], 4.540
C-O: CS(=O)(=O)C1[CH]C1 + [O]C(F)(F)F, 4.602
C-H: CS(=O)(=O)C1C[C]1OC(F)(F)F + [H], 4.694
C-H: CS(=O)(=O)[C]1CC1OC(F)(F)F + [H], 4.794
C-H: CS(=O)(=O)C1[CH]C1OC(F)(F)F + [H], 4.821
C-F: CS(=O)(=O)C1CC1O[C](F)F + [F], 5.563

CN(C)c1cccc(S(C)(=O)=O)n1:

C-S: CN(C)c1cccc([S](=O)=O)n1 + [CH3], 3.130
C-N: [CH3] + C[N]c1cccc(S(C)(=O)=O)n1, 3.283
C-S: CN(C)c1ccc[c]n1 + C[S](=O)=O, 3.344
C-H: [CH2]N(C)c1cccc(S(C)(=O)=O)n1 + [H], 3.945
C-N: C[N]C + CS(=O)(=O)c1ccc[c]n1, 4.274
C-H: [CH2]S(=O)(=O)c1cccc(N(C)C)n1 + [H], 4.539
C-H: CN(C)c1[c]ccc(S(C)(=O)=O)n1 + [H], 4.846
C-H: CN(C)c1c[c]cc(S(C)(=O)=O)n1 + [H], 4.864
C-H: CN(C)c1cc[c]c(S(C)(=O)=O)n1 + [H], 5.078

COP(=O)(OC)OC1CCCC1Br:

C-Br: COP(=O)(OC)OC1[CH]CCC1 + [Br], 3.009
C-O: COP([O])(=O)OC + BrC1[CH]CCC1, 3.819
C-O: [CH3] + COP([O])(=O)OC1CCCC1Br, 3.981
C-H: COP(=O)(OC)O[C]1CCCC1Br + [H], 4.008
C-H: COP(=O)(OC)OC1CC[CH]C1Br + [H], 4.103
C-H: COP(=O)(OC)OC1CCC[C]1Br + [H], 4.207
C-H: COP(=O)(OC)OC1C[CH]CC1Br + [H], 4.228
C-H: COP(=O)(OC)OC1[CH]CCC1Br + [H], 4.272
C-H: [CH2]OP(=O)(OC)OC1CCCC1Br + [H], 4.355
O-P: C[O] + CO[P](=O)OC1CCCC1Br, 4.887
O-P: CO[P](=O)OC + [O]C1CCCC1Br, 4.893